Binding of pairs of molecules, calculated (isolated molecules, best geometry found, against the relaxed molecules far apart, ±0.4 kJ/mol)

| pair | interaction energy (kJ/mol) | closest contact |
| --- | --- | --- |
| C[SiH2]C1CCC1 with CCl (chloromethane) | -11.1 | H···H 2.53 Å |
| C1O[C@@H]1[C@@H]1CS1 with OC=O | -38.6 | O···H 1.76 Å |
| CN(C)/C=N/O with CS (methanethiol) | -25.6 | H···H 2.37 Å |
| C[S@@](=O)N1CC1 with CSC (dimethyl sulfide) | -24.0 | H···H 2.37 Å |